**Conformers (computed, gas phase, atoms numbered as in the SMILES, hydrogens last, ±0.1 kcal/mol)**

C=C(C)c1nccc(-c2ccc(OC)cc2)n1:

conformer,shape,relative energy (kcal/mol)
1,C1-C2-C4-N5 0°; C7-C8-C9-C10 -16°; C11-C12-O13-C14 180°,0.00
2,C1-C2-C4-N5 0°; C7-C8-C9-C10 -163°; C11-C12-O13-C14 180°,0.10
3,C1-C2-C4-N5 179°; C7-C8-C9-C10 -162°; C11-C12-O13-C14 -1°,0.15
4,C1-C2-C4-N5 -176°; C7-C8-C9-C10 -160°; C11-C12-O13-C14 -180°,0.21

C=C(C)c1nccc(-c2ccccc2)n1:

conformer,shape,relative energy (kcal/mol)
1,C1-C2-C4-N5 0°; C7-C8-C9-C10 -159°,0.00
2,C1-C2-C4-N5 -177°; C7-C8-C9-C10 -156°,0.10

C=C(C)c1nccc(C#CC)n1:

conformer,shape,relative energy (kcal/mol)
1,C1-C2-C4-N5 0°,0.00
2,C1-C2-C4-N5 180°,0.05

C=C(C)c1nccc(C=O)n1:

conformer,shape,relative energy (kcal/mol)
1,C1-C2-C4-N5 180°; C7-C8-C9-O10 -1°,0.00
2,C1-C2-C4-N5 0°; C7-C8-C9-O10 0°,0.01
3,C1-C2-C4-N5 0°; C7-C8-C9-O10 -180°,3.84
4,C1-C2-C4-N5 179°; C7-C8-C9-O10 -179°,4.04

C=C(C)c1nccc(CC)n1:

conformer,shape,relative energy (kcal/mol)
1,C1-C2-C4-N5 -180°; C7-C8-C9-C10 107°,0.00
2,C1-C2-C4-N5 -1°; C7-C8-C9-C10 -119°,0.01

C=C(C)c1nccc(OC(F)(F)F)n1:

conformer,shape,relative energy (kcal/mol)
1,C1-C2-C4-N5 180°; C7-C8-O9-C10 -180°; C8-O9-C10-F11 61°,0.00
2,C1-C2-C4-N5 0°; C7-C8-O9-C10 180°; C8-O9-C10-F11 62°,0.21
3,C1-C2-C4-N5 -180°; C7-C8-O9-C10 0°; C8-O9-C10-F11 -180°,1.80
4,C1-C2-C4-N5 0°; C7-C8-O9-C10 -1°; C8-O9-C10-F11 61°,1.88